# Bond dissociation enthalpy by substituent, computed (gas phase, 298.15 K, machine-learned potential, ±2 kJ/mol)

substituent,molecule,product,bond dissociation enthalpy (kJ/mol)
tert-butyl,CC(C=[N+]=[N-])CCC(C)(C)C,C[C](C=[N+]=[N-])CCC(C)(C)C + [H],297
fluoro,CC(C=[N+]=[N-])CCF,C[C](C=[N+]=[N-])CCF + [H],298
methylsulfonyl,CC(C=[N+]=[N-])CCS(C)(=O)=O,C[C](C=[N+]=[N-])CCS(C)(=O)=O + [H],299
H,CCC(C)C=[N+]=[N-],CC[C](C)C=[N+]=[N-] + [H],300
trifluoromethyl,CC(C=[N+]=[N-])CCC(F)(F)F,C[C](C=[N+]=[N-])CCC(F)(F)F + [H],300
chloro,CC(C=[N+]=[N-])CCCl,C[C](C=[N+]=[N-])CCCl + [H],302
methoxy,COCCC(C)C=[N+]=[N-],COCC[C](C)C=[N+]=[N-] + [H],303
nitro,CC(C=[N+]=[N-])CC[N+](=O)[O-],C[C](C=[N+]=[N-])CC[N+](=O)[O-] + [H],305